Calculated bond strengths of C#CC(O)=CC(=O)CBr (gas phase, 298.15 K, some bonds left out, from a machine-learned potential, ±2 kJ/mol):

| bond | radicals formed | bond dissociation enthalpy (kJ/mol) |
| --- | --- | --- |
| C-O | C#C[C]=CC(=O)CBr + hydroxyl radical ([OH]) | 449 |
| C-C | [CH]=C(O)C#C + O=[C]CBr | 450 |
| C-C | C#CC(O)=C[C]=O + [CH2]Br | 359 |
| C-Br | C#CC(O)=CC([CH2])=O + bromine atom ([Br]) | 258 |
| C-H | [C]#CC(O)=CC(=O)CBr + hydrogen atom ([H]) | 561 |
| O-H | C#CC([O])=CC(=O)CBr + hydrogen atom ([H]) | 401 |
| C-H | C#CC(O)=[C]C(=O)CBr + hydrogen atom ([H]) | 491 |
| C-H | C#CC(O)=CC(=O)[CH]Br + hydrogen atom ([H]) | 380 |